**Calculated conformers (gas phase, atoms numbered as in the SMILES, hydrogens last, from a machine-learned potential, ±0.4 kJ/mol)**

COc1cc(Cc2ccccc2)n[nH]1:

| conformer | shape | ΔE (kJ/mol) |
| --- | --- | --- |
| 1 | C1-O2-C3-C4 1°; C4-C5-C6-C7 -61°; C5-C6-C7-C8 122° | 0.0 |
| 2 | C1-O2-C3-C4 2°; C4-C5-C6-C7 -59°; C5-C6-C7-C8 -65° | 0.1 |
| 3 | C1-O2-C3-C4 -179°; C4-C5-C6-C7 66°; C5-C6-C7-C8 -121° | 13.5 |

COc1cc(OC(C)=O)n[nH]1:

| conformer | shape | ΔE (kJ/mol) |
| --- | --- | --- |
| 1 | C1-O2-C3-C4 -1°; C4-C5-O6-C7 1°; C5-O6-C7-C8 180° | 0.0 |
| 2 | C1-O2-C3-C4 1°; C4-C5-O6-C7 114°; C5-O6-C7-C8 -4° | 13.1 |
| 3 | C1-O2-C3-C4 -180°; C4-C5-O6-C7 2°; C5-O6-C7-C8 179° | 13.9 |
| 4 | C1-O2-C3-C4 -179°; C4-C5-O6-C7 -113°; C5-O6-C7-C8 6° | 25.9 |

19
COc1cc(OC(C)=O)n[nH]1 conformer 1, 0.0 kJ/mol
C -0.2359 3.2624 1.1964
O 0.2421 3.0668 -0.1298
C 0.2948 1.7815 -0.4979
C -0.0070 0.6010 0.1488
C 0.2843 -0.3650 -0.8417
O 0.1938 -1.7313 -0.8189
C -0.2504 -2.3915 0.2799
C -0.2399 -3.8651 0.0098
O -0.5944 -1.8667 1.3021
N 0.7176 0.1431 -1.9753
N 0.7164 1.4802 -1.7374
H 0.4203 2.7698 1.9134
H -0.2320 4.3332 1.3633
H -1.2480 2.8719 1.2966
H -0.3694 0.4494 1.1437
H -0.8734 -4.0829 -0.8471
H 0.7705 -4.1819 -0.2390
H -0.5946 -4.3934 0.8868
H 1.0053 2.1184 -2.4534

19
COc1cc(OC(C)=O)n[nH]1 conformer 2, 13.1 kJ/mol
C 0.5202 0.4025 -3.3484
O 0.4312 1.3934 -2.3302
C -0.0540 0.9356 -1.1723
C -0.4702 -0.3046 -0.7363
C -0.8633 -0.0471 0.5943
O -1.4099 -0.9697 1.4353
C -0.7271 -1.3759 2.5594
C 0.6613 -0.8379 2.7509
O -1.2741 -2.1385 3.2972
N -0.7180 1.2074 0.9610
N -0.2019 1.7983 -0.1493
H 1.1805 -0.4059 -3.0350
H 0.9310 0.9004 -4.2185
H -0.4677 0.0040 -3.5771
H -0.5042 -1.2356 -1.2685
H 1.1213 -1.3897 3.5624
H 1.2473 -0.9408 1.8394
H 0.6146 0.2209 2.9927
H -0.0169 2.7832 -0.1571

19
COc1cc(OC(C)=O)n[nH]1 conformer 3, 13.9 kJ/mol
C -2.5978 -1.1966 -2.6535
O -1.2822 -0.6991 -2.4700
C -0.9236 -0.4578 -1.2008
C 0.2829 0.0286 -0.7483
C 0.0895 0.0762 0.6466
O 0.9220 0.4691 1.6596
C 2.1697 0.9403 1.4028
C 2.8389 1.3012 2.6935
O 2.6486 1.0469 0.3092
N -1.1009 -0.3327 1.0401
N -1.7161 -0.6618 -0.1275
H -2.7227 -1.3324 -3.7211
H -3.3393 -0.4820 -2.2915
H -2.7260 -2.1566 -2.1500
H 1.1407 0.2987 -1.3270
H 2.2536 2.0610 3.2067
H 2.8829 0.4274 3.3397
H 3.8370 1.6696 2.4875
H -2.6572 -1.0000 -0.0959

19
COc1cc(OC(C)=O)n[nH]1 conformer 4, 25.9 kJ/mol
C -2.4328 -1.3599 -2.1447
O -1.5161 -1.8731 -1.1894
C -0.5483 -1.0339 -0.7999
C 0.4690 -1.2721 0.0963
C 1.1722 -0.0547 0.1055
O 2.3136 0.1865 0.8102
C 2.3048 1.0851 1.8522
C 0.9768 1.6638 2.2471
O 3.3440 1.3306 2.3859
N 0.6683 0.8631 -0.6950
N -0.4104 0.2374 -1.2414
H -3.1288 -2.1628 -2.3553
H -1.9189 -1.0772 -3.0650
H -2.9784 -0.5056 -1.7404
H 0.6734 -2.1733 0.6412
H 0.6326 2.3523 1.4793
H 0.2270 0.8812 2.3481
H 1.1099 2.1857 3.1875
H -0.9581 0.7267 -1.9219

COc1cc(OC(F)(F)F)[nH]n1:

| conformer | shape | ΔE (kJ/mol) |
| --- | --- | --- |
| 1 | C1-O2-C3-C4 -180°; C4-C5-O6-C7 -1°; C5-O6-C7-F8 -180° | 0.0 |
| 2 | C1-O2-C3-C4 -180°; C4-C5-O6-C7 179°; C5-O6-C7-F8 -60° | 7.8 |
| 3 | C1-O2-C3-C4 -1°; C4-C5-O6-C7 0°; C5-O6-C7-F8 -180° | 12.4 |
| 4 | C1-O2-C3-C4 1°; C4-C5-O6-C7 180°; C5-O6-C7-F8 -180° | 20.0 |

17
COc1cc(OC(F)(F)F)[nH]n1 conformer 1, 0.0 kJ/mol
C -2.8958 0.3488 -1.7059
O -1.7860 1.0152 -1.1097
C -0.8917 0.2039 -0.5339
C 0.2758 0.6713 0.1178
C 0.8601 -0.4942 0.5351
O 2.0000 -0.8021 1.2226
C 2.7944 0.2277 1.6065
F 3.8248 -0.2953 2.2368
F 3.2356 0.9322 0.5713
F 2.1680 1.0638 2.4260
N 0.0954 -1.5268 0.1523
N -1.0148 -1.1104 -0.5198
H -2.5593 -0.3307 -2.4868
H -3.4479 -0.2174 -0.9579
H -3.5168 1.1324 -2.1247
H 0.6083 1.6826 0.2454
H 0.2499 -2.5011 0.3251

17
COc1cc(OC(F)(F)F)[nH]n1 conformer 2, 7.8 kJ/mol
C 3.3181 0.6676 0.4453
O 2.2950 1.1257 -0.4353
C 1.0963 0.5664 -0.2343
C -0.0518 0.8756 -0.9982
C -1.0060 0.0731 -0.4384
O -2.3161 -0.0011 -0.8310
C -3.1461 -0.8507 -0.1903
F -2.7410 -2.1179 -0.2828
F -3.2482 -0.5704 1.1101
F -4.3313 -0.7410 -0.7434
N -0.4493 -0.6359 0.5600
N 0.8740 -0.3362 0.7038
H 3.0599 0.8910 1.4788
H 4.2160 1.2003 0.1537
H 3.4594 -0.4065 0.3402
H -0.1574 1.5613 -1.8161
H -0.8715 -1.3013 1.1779

17
COc1cc(OC(F)(F)F)[nH]n1 conformer 3, 12.4 kJ/mol
C -0.8508 1.4149 2.4562
O 0.1672 0.4327 2.5422
C 0.4855 -0.1479 1.3748
C -0.0758 0.0871 0.0922
C 0.6331 -0.7831 -0.6983
O 0.6226 -1.0902 -2.0306
C -0.2575 -0.4237 -2.8164
F -0.1007 -0.8753 -4.0422
F -1.5160 -0.6252 -2.4410
F -0.0414 0.8871 -2.8097
N 1.5069 -1.4440 0.0678
N 1.4359 -1.0631 1.3708
H -0.9946 1.7896 3.4631
H -0.5489 2.2334 1.8014
H -1.7830 0.9805 2.0920
H -0.8533 0.7639 -0.2019
H 2.1710 -2.1367 -0.2205

17
COc1cc(OC(F)(F)F)[nH]n1 conformer 4, 20.0 kJ/mol
C 2.8406 1.2201 -1.1635
O 2.5464 0.7617 0.1448
C 1.2907 0.3200 0.3145
C 0.2424 0.2447 -0.6348
C -0.7888 -0.2782 0.1015
O -2.0463 -0.5476 -0.3707
C -2.9639 -1.0682 0.4715
F -4.0726 -1.2435 -0.2087
F -2.5761 -2.2398 0.9769
F -3.2126 -0.2628 1.5048
N -0.3614 -0.4792 1.3568
N 0.9401 -0.1124 1.5115
H 2.7334 0.4159 -1.8929
H 2.1923 2.0528 -1.4405
H 3.8713 1.5549 -1.1406
H 0.2228 0.5165 -1.6722
H -0.8582 -0.8547 2.1416